Distorted molecules: computed positions (Å) and forces (eV/Å, ±0.009); atoms in the order of the SMILES, hydrogens last

**C=CC/C=C/C=N/CC**

Energy above the relaxed shape: 5.166 eV

atom x y z Fx Fy Fz
C1 -2.284 2.322 3.486 7.988 -4.967 -3.934
C2 -1.256 2.235 2.510 -2.258 1.834 1.711
C3 -0.064 1.316 2.393 -14.973 -10.283 3.283
C4 -0.393 0.306 1.225 -0.481 2.200 1.069
C5 0.440 0.414 0.173 -1.601 -2.979 0.053
C6 0.120 -0.518 -0.892 11.718 6.234 -3.616
N7 1.050 -0.549 -1.929 -3.353 -0.062 4.307
C8 0.689 -1.461 -2.925 0.553 -0.035 -4.950
C9 1.892 -2.485 -3.281 -6.934 -0.790 -1.614
H10 -2.224 1.616 4.237 -0.034 -1.441 1.544
H11 -2.898 3.030 3.614 -4.622 5.282 0.129
H12 -1.262 3.008 1.736 -0.106 -0.093 0.096
H13 0.715 1.730 2.404 11.408 5.738 -0.377
H14 -0.201 0.566 3.460 0.880 2.155 -2.736
H15 -1.451 -0.243 1.153 2.635 1.351 0.418
H16 1.444 0.792 0.232 -0.059 0.551 -0.191
H17 -0.615 -1.074 -0.965 -7.324 -5.115 -0.187
H18 0.631 -0.855 -3.905 -0.018 -0.429 1.217
H19 -0.335 -1.934 -2.941 1.001 0.006 0.814
H20 1.477 -3.151 -4.142 1.294 1.420 1.092
H21 1.785 -3.065 -2.458 0.955 -2.186 2.526
H22 2.746 -1.985 -3.387 3.335 1.608 -0.652

**CC(=O)c1nccc(C(F)F)n1**

Energy above the relaxed shape: 0.298 eV

atom x y z Fx Fy Fz
C1 2.494 -0.910 -1.910 -0.511 0.179 0.853
C2 1.866 0.250 -1.180 -0.683 -2.553 -0.059
O3 2.368 1.316 -1.153 0.650 2.250 0.174
C4 0.563 -0.055 -0.437 0.547 1.424 1.024
N5 0.122 -1.292 -0.430 0.992 -0.675 -1.437
C6 -0.985 -1.551 0.193 -2.636 0.946 1.733
C7 -1.698 -0.561 0.942 2.033 -0.971 -1.143
C8 -1.063 0.674 0.953 -0.978 0.451 0.059
C9 -1.704 1.839 1.673 0.913 -0.013 0.263
F10 -1.799 1.548 2.989 -0.266 -0.249 0.485
F11 -2.952 2.042 1.215 -0.163 0.115 -0.136
N12 0.037 0.963 0.274 0.240 -0.451 -0.630
H13 3.361 -0.581 -2.404 1.147 0.396 -0.380
H14 1.827 -1.290 -2.625 -1.086 -0.415 -1.073
H15 2.675 -1.757 -1.272 0.249 -0.151 0.497
H16 -1.435 -2.526 0.112 0.274 -0.395 -0.023
H17 -2.579 -0.797 1.491 -0.485 0.047 0.185
H18 -1.089 2.735 1.608 -0.238 0.067 -0.391

**O=CCOC(=O)OC[N+](=O)[O-]**

Energy above the relaxed shape: 4.532 eV

atom x y z Fx Fy Fz
O1 -2.378 -1.026 -1.460 9.046 -8.112 -17.581
C2 -2.735 -0.615 -0.561 -8.469 6.480 16.618
C3 -2.104 -0.546 0.827 -0.295 8.245 -5.257
O4 -0.829 -0.864 0.762 2.698 -3.338 1.548
C5 0.064 -0.247 0.001 -6.301 3.573 1.883
O6 -0.114 0.838 -0.400 -1.395 3.619 -2.283
O7 1.131 -0.790 0.027 9.258 -4.964 -1.016
C8 2.262 -0.092 -0.612 -4.828 4.175 0.837
N9 2.728 0.937 0.470 4.304 1.394 -6.363
O10 3.706 1.640 -0.022 -2.047 -1.957 1.387
O11 2.153 1.150 1.435 -2.228 0.269 4.013
H12 -3.771 -0.309 -0.584 -1.451 1.111 1.030
H13 -2.323 0.752 0.968 0.890 -3.380 0.123
H14 -2.681 -0.985 1.480 -2.326 -2.706 3.751
H15 3.039 -0.738 -0.734 1.757 -1.769 -0.788
H16 1.834 0.683 -1.475 1.388 -2.642 2.096

**O=C(O)CC[C@@H](O)[C@@H](O)OC(F)(F)F**

Energy above the relaxed shape: 2.459 eV

atom x y z Fx Fy Fz
O1 -1.240 1.182 -1.707 -1.183 -2.599 -1.773
C2 -0.633 1.949 -1.089 -0.724 5.680 2.540
O3 -1.324 3.288 -0.794 10.950 -1.627 3.712
C4 0.716 1.956 -0.474 1.354 -1.793 -2.905
C5 1.563 0.690 -0.827 -5.571 -0.950 -1.713
C6 1.208 -0.459 0.043 4.377 -3.357 2.335
O7 1.679 -0.045 1.382 -0.877 -0.176 -1.171
C8 -0.136 -1.068 0.102 -3.592 1.435 -0.842
O9 -0.521 -1.530 -1.197 -0.624 2.259 -0.002
O10 -0.205 -2.205 0.985 3.208 2.182 -1.483
C11 -1.281 -2.294 1.702 -1.681 -2.839 -0.153
F12 -1.512 -1.346 2.583 -0.039 0.400 -0.079
F13 -2.336 -2.461 0.893 -0.735 0.930 0.346
F14 -1.162 -3.464 2.331 -0.072 0.088 0.946
H15 -2.076 3.177 -1.143 -9.175 -1.211 -4.224
H16 0.700 2.037 0.544 -0.425 0.588 2.660
H17 1.253 2.770 -0.900 0.123 1.028 -0.105
H18 2.561 0.826 -0.794 3.126 0.702 0.195
H19 1.247 0.317 -1.833 0.627 0.681 0.345
H20 1.897 -1.432 -0.241 -1.367 2.303 0.276
H21 1.445 -0.763 1.964 0.038 -0.266 0.426
H22 -0.906 -0.271 0.485 1.190 -1.422 -0.551
H23 -0.947 -0.714 -1.664 1.074 -2.036 1.218

**NCCC#CF**

Energy above the relaxed shape: 0.866 eV

atom x y z Fx Fy Fz
N1 -1.231 -1.205 -0.325 -0.005 -0.038 -0.048
C2 0.156 -0.948 -0.679 0.044 -0.012 0.066
C3 0.934 -0.062 0.302 -0.045 0.064 -0.025
C4 0.330 1.266 0.438 0.115 -0.235 -0.026
C5 -0.200 2.338 0.510 5.560 -11.772 -0.927
F6 -0.681 3.356 0.590 -5.702 12.070 0.954
H7 -1.731 -0.331 -0.235 0.013 0.023 0.022
H8 -1.287 -1.667 0.573 0.009 0.007 0.010
H9 0.671 -1.904 -0.764 -0.008 -0.027 -0.011
H10 0.173 -0.484 -1.664 -0.001 0.012 -0.016
H11 0.965 -0.543 1.281 0.017 -0.048 0.009
H12 1.966 0.045 -0.037 0.005 -0.045 -0.006

**FC(F)(F)OC1=C[C@@H]1C1CCC1**

Energy above the relaxed shape: 5.758 eV

atom x y z Fx Fy Fz
F1 1.772 3.661 -1.242 -1.575 0.642 0.342
C2 0.753 3.664 -0.361 -1.228 -7.810 -1.205
F3 0.680 4.659 0.331 0.299 4.136 2.238
F4 -0.511 3.435 -0.936 2.346 0.863 -0.308
O5 0.922 2.500 0.529 0.347 -1.185 -3.145
C6 1.019 1.218 -0.242 0.822 8.172 10.005
C7 1.056 0.564 -1.223 -0.508 -4.092 -12.175
C8 1.283 -0.248 -0.058 -6.826 2.232 2.877
C9 0.022 -0.848 0.740 10.451 -5.123 -1.058
C10 -0.012 -2.514 0.143 -0.829 0.144 -0.634
C11 -1.575 -2.345 0.285 9.676 6.924 9.642
C12 -1.261 -0.817 0.405 -11.400 3.360 -3.332
H13 0.953 0.486 -2.339 0.117 0.078 1.473
H14 2.161 -0.571 0.252 3.999 -1.574 1.159
H15 0.294 -0.972 1.761 0.010 0.326 0.925
H16 0.374 -3.421 0.745 0.004 1.575 -1.316
H17 0.228 -2.456 -1.026 -0.001 -0.412 2.676
H18 -1.856 -2.553 1.319 0.224 -0.642 0.137
H19 -2.172 -2.754 -0.216 -8.586 -5.412 -8.234
H20 -1.545 -0.334 -0.599 1.079 -0.479 0.903
H21 -2.009 -0.126 1.065 1.578 -1.727 -0.971